**Tautomeric equilibria (computed, gas phase, 298.15 K, ±0.02 eV)**

tautomer A: tautomer B, ΔH (A to B) (eV), ΔG (A to B) (eV), B at equilibrium (%)
CC(=O)NC1=CC(=O)C=CC1=O: CC(O)=NC1=CC(=O)C=CC1=O, 0.605, 0.626, <1
CC(=O)NC1=CC(=O)C=CC1=O: C=C(O)N=C1C=C(O)C=CC1=O, 1.502, 1.559, <1
CC(=O)NC1=CC(=O)C=CC1=O: CC(=O)N=C1C=C(O)C=CC1=O, 0.842, 0.856, <1
CC(=O)NC1=CC(=O)C=CC1=O: C=C(O)N=C1CC(=O)C=CC1=O, 1.536, 1.573, <1
N#CC(O)C(=O)OCS: N#CC(=O)C(O)OCS, 0.715, 0.702, <1
N#CC(O)C(=O)OCS: N#CC(O)=C(O)OCS, 0.816, 0.812, <1
CC(=O)c1cc2cccc([N+](=O)[O-])c2[nH]1: CC(=O)C1=CC2=CC=CC([N+](=O)[O-])C2=N1, 1.948, 1.912, <1
CC(=O)c1cc2cccc([N+](=O)[O-])c2[nH]1: CC(=O)C1C=c2cccc([N+](=O)[O-])c2=N1, 1.796, 1.778, <1
CC(=O)c1cc2cccc([N+](=O)[O-])c2[nH]1: CC(O)=C1C=c2cccc([N+](=O)[O-])c2=N1, 1.200, 1.213, <1
CC(=O)c1cc2cccc([N+](=O)[O-])c2[nH]1: C=C(O)C1=CC2=CC=CC([N+](=O)[O-])C2=N1, 2.341, 2.333, <1
CSCN=CCC(N)=O: CSCNC=CC(=N)O, 0.467, 0.491, <1
CSCN=CCC(N)=O: CSCN=CCC(=N)O, 0.516, 0.541, <1
CSCN=CCC(N)=O: CSCNC=CC(N)=O, -0.242, -0.217, >99
CSCN=CCC(N)=O: CSCN=CC=C(N)O, 0.248, 0.295, <1